Reaction enthalpies from bond strengths, computed (gas phase, 298.15 K, bond dissociation enthalpies in kJ/mol, machine-learned potential, ±3 kJ/mol):

CCc1cc(Cc2ccccc2)ccc1C#N + F -> Fc1ccccc1 + CCc1cc(C)ccc1C#N; broken C-C in CCc1cc(Cc2ccccc2)ccc1C#N 377, F-H in F 570; formed C-F in Fc1ccccc1 530, C-H in CCc1cc(C)ccc1C#N 373; ΔH 947 - 903 = 44 kJ/mol